# Enthalpies of isomers of C10H9F3O, calculated (gas phase, 298.15 K, ±1 kJ/mol)

{"isomer": "FC(F)(F)O/C=C/Cc1ccccc1", "enthalpy_above_the_lowest_of_these_kj_per_mol": 0}
{"isomer": "FC(F)(F)O/C=C\\Cc1ccccc1", "enthalpy_above_the_lowest_of_these_kj_per_mol": 0}